**Geometry (calculated, gas phase, Å, at the energy minimum)**

**CP(C)C/C(=N/O)c1ccc(C(F)(F)F)cc1, C11H13F3NOP**

Rotational constants (GHz): 0.839, 0.182, 0.161

30
C11H13F3NOP
F 4.562 -3.197 -0.605
H -3.088 1.649 -0.941
N -2.250 -0.928 -0.156
C 2.437 -0.362 -0.972
C 0.209 -0.882 -0.193
C -1.520 3.318 2.053
C 2.767 -1.709 -0.918
H -2.178 0.527 1.832
C 0.553 -2.235 -0.147
H -0.410 0.626 1.948
F 5.042 -1.199 -1.255
C 4.128 -2.171 -1.347
C 1.163 0.051 -0.600
H -3.719 2.118 0.647
C 1.828 -2.647 -0.502
P -1.280 2.365 0.503
H 3.170 0.363 -1.293
C -1.137 -0.436 0.249
H -0.179 -2.962 0.170
H -3.228 3.361 -0.528
H -0.610 3.280 2.652
C -2.998 2.372 -0.133
H 2.094 -3.693 -0.452
O -2.080 -1.921 -1.132
F 4.131 -2.589 -2.621
H 0.909 1.101 -0.634
H -1.718 4.360 1.808
C -1.257 0.667 1.262
H -2.989 -2.155 -1.334
H -2.352 2.927 2.641

**C=CC[N@]1C[C@H]1COC, C7H13NO**

Rotational constants (GHz): 2.266, 1.142, 0.800

22
C7H13NO
H 1.292 2.244 0.930
H -1.574 -2.846 -1.269
H 1.394 1.435 2.487
H -2.777 -1.716 -1.930
C 0.314 -1.038 -1.186
C -1.648 1.083 1.476
C 0.837 1.451 1.546
C -1.717 -1.945 -1.873
H -0.730 2.756 2.336
N 0.992 0.147 0.924
H 0.743 -1.187 -2.186
H -1.543 0.147 0.948
C 0.940 0.150 -0.534
H 2.704 -0.971 0.233
H -2.646 1.426 1.711
H -1.335 -2.135 -2.881
H 0.744 1.106 -1.008
C 2.235 0.001 0.171
H 2.912 0.846 0.157
O -1.078 -0.835 -1.288
H 0.528 -1.929 -0.584
C -0.589 1.812 1.820

**C[C@H]1CCCCC1=O, C7H12O**

Rotational constants (GHz): 2.905, 2.020, 1.314

20
C7H12O
H -0.560 -2.111 1.587
H -1.260 0.022 2.686
H 1.296 -1.220 0.207
H 0.140 -2.068 -0.805
H -1.731 -1.247 0.606
C 0.218 1.297 -0.151
C -0.708 -1.209 0.992
C -0.543 0.029 1.864
C 0.114 0.072 -1.042
O 1.013 2.187 -0.357
H 0.988 -0.769 -2.818
H 2.126 0.131 -1.807
H -0.911 0.069 -1.435
H -0.522 2.204 1.623
C 1.106 0.112 -2.188
H 0.454 0.026 2.311
C 0.270 -1.186 -0.175
C -0.715 1.307 1.038
H 0.968 1.001 -2.799
H -1.742 1.352 0.663

**O=C(c1ccoc1)[C@H]1CCO[C@H]([N+](=O)[O-])C1, C10H11NO5**

Rotational constants (GHz): 0.958, 0.357, 0.280

27
C10H11NO5
H -1.959 -0.509 3.408
H -0.049 0.827 2.607
H 0.371 -0.918 -2.160
O -2.607 0.295 1.687
H 0.424 -0.864 2.633
O -3.267 -1.670 0.068
O 2.167 0.909 1.199
O -2.327 -0.737 -1.647
H 4.054 0.999 -0.937
C -0.933 0.935 0.041
C 3.283 0.497 -1.491
H 4.068 0.131 -3.547
C 3.323 0.084 -2.776
O 2.148 -0.519 -3.128
H -1.834 -1.590 2.015
N -2.679 -0.757 -0.475
C -1.675 -0.567 2.361
C 0.053 -0.060 0.658
H -3.084 1.234 -0.002
C 1.478 0.367 0.358
C 1.986 0.124 -0.999
C -0.236 -0.144 2.149
H -0.782 1.916 0.495
H -0.107 -1.041 0.196
H -0.812 1.031 -1.034
C -2.354 0.513 0.361
C 1.351 -0.486 -2.041

**O=C(c1ccoc1)[C@H]1CCO[C@@H]([N+](=O)[O-])C1, C10H11NO5**

Rotational constants (GHz): 1.029, 0.390, 0.356

27
C10H11NO5
H -0.418 -2.211 -1.247
C 0.516 -0.990 0.250
C -1.334 -1.601 1.854
H 0.746 -1.578 2.320
C 1.396 1.328 -0.398
H -1.485 -0.592 2.230
C 1.536 2.754 -0.322
O 0.324 0.954 1.642
H 1.477 -1.345 -0.129
H -0.371 -0.504 -1.692
C 2.038 0.952 -1.540
O -1.930 1.188 -0.988
O -3.006 0.681 0.825
H -1.649 -2.313 2.612
C 0.710 0.483 0.590
C 0.115 -1.824 1.466
H 2.207 0.001 -2.014
H 0.264 -2.879 1.226
O 2.560 2.023 -2.170
O -2.224 -1.833 0.749
H 2.586 4.060 -1.795
C -1.949 -1.086 -0.364
H 1.144 3.389 0.452
H -2.651 -1.383 -1.141
C -0.519 -1.194 -0.866
N -2.322 0.403 -0.137
C 2.241 3.117 -1.414